# Effects of one substituent, computed (gas phase, 298.15 K, from a machine-learned potential, ±0.6 kcal/mol)

## Bond dissociation enthalpy

| substituent | molecule | product | bond dissociation enthalpy (kcal/mol) |
| --- | --- | --- | --- |
| acetyl | CC(=O)CNc1cccc(C(C)(C)C)c1 | CC(=O)C[NH] + CC(C)(C)c1c[c]ccc1 | 101.1 |
| vinyl | C=CCNc1cccc(C(C)(C)C)c1 | C=CC[NH] + CC(C)(C)c1c[c]ccc1 | 100.9 |
| tert-butyl | CC(C)(C)CNc1cccc(C(C)(C)C)c1 | CC(C)(C)C[NH] + CC(C)(C)c1c[c]ccc1 | 99.2 |
| cyano | CC(C)(C)c1cccc(NCC#N)c1 | CC(C)(C)c1c[c]ccc1 + N#CC[NH] | 101.5 |
| H | CNc1cccc(C(C)(C)C)c1 | C[NH] + CC(C)(C)c1c[c]ccc1 | 100.1 |
| phenyl | CC(C)(C)c1cccc(NCc2ccccc2)c1 | CC(C)(C)c1c[c]ccc1 + [NH]Cc1ccccc1 | 101.7 |
| hydroxy | CC(C)(C)c1cccc(NCO)c1 | CC(C)(C)c1c[c]ccc1 + [NH]CO | 100.9 |
| carboxy | CC(C)(C)c1cccc(NCC(=O)O)c1 | CC(C)(C)c1c[c]ccc1 + [NH]CC(=O)O | 100.6 |
| chloro | CC(C)(C)c1cccc(NCCl)c1 | CC(C)(C)c1c[c]ccc1 + [NH]CCl | 102.9 |
| acetamido | CC(=O)NCNc1cccc(C(C)(C)C)c1 | CC(=O)NC[NH] + CC(C)(C)c1c[c]ccc1 | 102.1 |
| hydroxymethyl | CC(C)(C)c1cccc(NCCO)c1 | CC(C)(C)c1c[c]ccc1 + [NH]CCO | 99.4 |
| nitro | CC(C)(C)c1cccc(NC[N+](=O)[O-])c1 | CC(C)(C)c1c[c]ccc1 + [NH]C[N+](=O)[O-] | 102.0 |
| carbamoyl | CC(C)(C)c1cccc(NCC(N)=O)c1 | CC(C)(C)c1c[c]ccc1 + [NH]CC(N)=O | 100.5 |
| bromo | CC(C)(C)c1cccc(NCBr)c1 | CC(C)(C)c1c[c]ccc1 + [NH]CBr | 103.9 |
| methylsulfonyl | CC(C)(C)c1cccc(NCS(C)(=O)=O)c1 | CC(C)(C)c1c[c]ccc1 + CS(=O)(=O)C[NH] | 102.0 |
| methylthio | CSCNc1cccc(C(C)(C)C)c1 | CSC[NH] + CC(C)(C)c1c[c]ccc1 | 100.2 |
| cyclopropyl | CC(C)(C)c1cccc(NCC2CC2)c1 | CC(C)(C)c1c[c]ccc1 + [NH]CC1CC1 | 100.5 |
| methyl | CCNc1cccc(C(C)(C)C)c1 | CC[NH] + CC(C)(C)c1c[c]ccc1 | 100.1 |
| amino | CC(C)(C)c1cccc(NCN)c1 | CC(C)(C)c1c[c]ccc1 + [NH]CN | 100.2 |
| ethynyl | C#CCNc1cccc(C(C)(C)C)c1 | C#CC[NH] + CC(C)(C)c1c[c]ccc1 | 100.8 |

| substituent | molecule | product | bond dissociation enthalpy (kcal/mol) |
| --- | --- | --- | --- |
| phenyl | CC(=O)c1ccc2nc(-c3ccccc3)[nH]c2c1 | CC(=O)c1[c]c2[nH]c(-c3ccccc3)nc2cc1 + [H] | 113.1 |
| cyano | CC(=O)c1ccc2nc(C#N)[nH]c2c1 | CC(=O)c1[c]c2[nH]c(C#N)nc2cc1 + [H] | 113.6 |
| vinyl | C=Cc1nc2ccc(C(C)=O)cc2[nH]1 | C=Cc1nc2ccc(C(C)=O)[c]c2[nH]1 + [H] | 113.2 |
| ethynyl | C#Cc1nc2ccc(C(C)=O)cc2[nH]1 | C#Cc1nc2ccc(C(C)=O)[c]c2[nH]1 + [H] | 113.3 |
| aminomethyl | CC(=O)c1ccc2nc(CN)[nH]c2c1 | CC(=O)c1[c]c2[nH]c(CN)nc2cc1 + [H] | 113.0 |
| nitro | CC(=O)c1ccc2nc([N+](=O)[O-])[nH]c2c1 | CC(=O)c1[c]c2[nH]c([N+](=O)[O-])nc2cc1 + [H] | 113.8 |
| chloro | CC(=O)c1ccc2nc(Cl)[nH]c2c1 | CC(=O)c1[c]c2[nH]c(Cl)nc2cc1 + [H] | 113.6 |
| tert-butyl | CC(=O)c1ccc2nc(C(C)(C)C)[nH]c2c1 | CC(=O)c1[c]c2[nH]c(C(C)(C)C)nc2cc1 + [H] | 112.8 |
| dimethylamino | CC(=O)c1ccc2nc(N(C)C)[nH]c2c1 | CC(=O)c1[c]c2[nH]c(N(C)C)nc2cc1 + [H] | 113.2 |
| methylthio | CSc1nc2ccc(C(C)=O)cc2[nH]1 | CSc1nc2ccc(C(C)=O)[c]c2[nH]1 + [H] | 113.3 |
| carboxy | CC(=O)c1ccc2nc(C(=O)O)[nH]c2c1 | CC(=O)c1[c]c2[nH]c(C(=O)O)nc2cc1 + [H] | 113.5 |
| fluoro | CC(=O)c1ccc2nc(F)[nH]c2c1 | CC(=O)c1[c]c2[nH]c(F)nc2cc1 + [H] | 113.7 |
| trifluoromethyl | CC(=O)c1ccc2nc(C(F)(F)F)[nH]c2c1 | CC(=O)c1[c]c2[nH]c(C(F)(F)F)nc2cc1 + [H] | 113.5 |
| methylsulfonyl | CC(=O)c1ccc2nc(S(C)(=O)=O)[nH]c2c1 | CC(=O)c1[c]c2[nH]c(S(C)(=O)=O)nc2cc1 + [H] | 113.4 |
| acetamido | CC(=O)Nc1nc2ccc(C(C)=O)cc2[nH]1 | CC(=O)Nc1nc2ccc(C(C)=O)[c]c2[nH]1 + [H] | 113.2 |
| acetyl | CC(=O)c1ccc2nc(C(C)=O)[nH]c2c1 | CC(=O)c1[c]c2[nH]c(C(C)=O)nc2cc1 + [H] | 113.2 |
| bromo | CC(=O)c1ccc2nc(Br)[nH]c2c1 | CC(=O)c1[c]c2[nH]c(Br)nc2cc1 + [H] | 113.5 |
| ethyl | CCc1nc2ccc(C(C)=O)cc2[nH]1 | CCc1nc2ccc(C(C)=O)[c]c2[nH]1 + [H] | 113.3 |
| mercapto | CC(=O)c1ccc2nc(S)[nH]c2c1 | CC(=O)c1[c]c2[nH]c(S)nc2cc1 + [H] | 113.4 |
| acetoxy | CC(=O)Oc1nc2ccc(C(C)=O)cc2[nH]1 | CC(=O)Oc1nc2ccc(C(C)=O)[c]c2[nH]1 + [H] | 113.4 |

## Deprotonation enthalpy

| substituent | molecule | product | deprotonation enthalpy (kcal/mol) |
| --- | --- | --- | --- |
| difluoromethyl | NCC(F)F | [NH-]CC(F)F | 387.1 |
| acetyl | CC(=O)CN | CC(=O)C[NH-] | 386.2 |
| allyl | C=CCCN | C=CCC[NH-] | 395.2 |
| formyl | NCC=O | [NH-]CC=O | 383.5 |
| trifluoromethyl | NCC(F)(F)F | [NH-]CC(F)(F)F | 385.1 |
| 4-chlorophenyl | NCc1ccc(Cl)cc1 | [NH-]Cc1ccc(Cl)cc1 | 385.4 |
| cyclopropyl | NCC1CC1 (aminomethylcyclopropane) | [NH-]CC1CC1 | 395.8 |
| methyl | CCN (ethylamine) | CC[NH-] | 398.4 |
| dimethylphosphino | CP(C)CN | CP(C)C[NH-] | 386.0 |
| tert-butyl | CC(C)(C)CN | CC(C)(C)C[NH-] | 394.5 |
| 2-furyl | NCc1ccco1 (2-aminomethylfuran) | [NH-]Cc1ccco1 | 391.8 |
| dimethylamino | CN(C)CN | CN(C)C[NH-] | 391.8 |
| carbamoyl | NCC(N)=O | [NH-]CC(N)=O | 381.2 |
| ethynyl | C#CCN (aminomethylacetylene) | C#CC[NH-] | 392.4 |
| amino | NCN | [NH-]CN | 392.1 |
| 4-methylphenyl | Cc1ccc(CN)cc1 | Cc1ccc(C[NH-])cc1 | 390.8 |
| 2-thienyl | NCc1cccs1 (2-aminomethylthiophene) | [NH-]Cc1cccs1 | 389.1 |
| 2-hydroxyethyl | NCCCO | [NH-]CCCO | 386.1 |
| chloromethyl | NCCCl | [NH-]CCCl | 385.2 |
| fluoromethyl | NCCF | [NH-]CCF | 391.2 |